**Vibrations of FC(F)(F)[C@@H]1C=C1Cl, C4H2ClF3 (computed, isolated molecules, harmonic)**

Harmonic vibrations (cm^-1): 38, 94, 225, 270, 335, 407, 471, 535, 555, 654, 697, 726, 850, 912, 1003, 1060, 1188, 1195, 1213, 1321, 1413, 1789, 3120, 3318
Zero-point energy: 140 kJ/mol
Entropy at 298.15 K (vibrations below 60 cm^-1 counted as 60): 363.6 J/(mol K)
Rotational constants (GHz): 3.509, 1.019, 0.926